# Reaction enthalpies from bond strengths (calculated, isolated molecules, 298.15 K, bond dissociation enthalpies in kcal/mol, ±0.6 kcal/mol)

COC1CC(Cc2ccccc2)CO1 + hydrogen fluoride, F -> COC1CC(F)CO1 + toluene, Cc1ccccc1; broken C-C in COC1CC(Cc2ccccc2)CO1 76.0, F-H in hydrogen fluoride, F 136.3; formed C-F in COC1CC(F)CO1 112.8, C-H in toluene, Cc1ccccc1 89.5; ΔH 212.3 - 202.3 = 10.0 kcal/mol

COC1CC(OC(C)=O)CO1 + hydrogen bromide, Br -> COC1CC(Br)CO1 + acetic acid, CC(=O)O; broken C-O in COC1CC(OC(C)=O)CO1 88.6, Br-H in hydrogen bromide, Br 87.2; formed C-Br in COC1CC(Br)CO1 68.5, O-H in acetic acid, CC(=O)O 109.3; ΔH 175.8 - 177.8 = -2.0 kcal/mol